Proton affinities, calculated (gas phase, 298.15 K, ±0.6 kcal/mol)

C#CCNS(=O)(=O)CC(N)=O

| ion formed | atom | proton affinity (kcal/mol) |
| --- | --- | --- |
| C#CCNS(=O)(=O)CC(N)=[OH+] | O | 209.5 |

CC(=O)OC(C)(N)C#N

| ion formed | atom | proton affinity (kcal/mol) |
| --- | --- | --- |
| CC(=O)OC(C)([NH3+])C#N | N | 203.5 |
| CC(=[OH+])OC(C)(N)C#N | O | 197.6 |
| CC(=O)OC(C)(N)C#[NH+] | N | 193.7 |

CC(C)(C)CSCc1ccc(N)cc1

| ion formed | atom | proton affinity (kcal/mol) |
| --- | --- | --- |
| CC(C)(C)C[SH+]Cc1ccc(N)cc1 | S | 213.8 |
| CC(C)(C)CSCc1ccc([NH3+])cc1 | N | 211.5 |

CCCOC(=O)CCc1ccccc1

| ion formed | atom | proton affinity (kcal/mol) |
| --- | --- | --- |
| CCCOC(=[OH+])CCc1ccccc1 | O | 209.2 |
| CCC[OH+]C(=O)CCc1ccccc1 | O | 193.0 |

O=Cc1cc(F)cc(F)c1

| ion formed | atom | proton affinity (kcal/mol) |
| --- | --- | --- |
| [OH+]=Cc1cc(F)cc(F)c1 | O | 190.6 |

CCNC(=O)c1cccc(S(C)(=O)=O)c1

| ion formed | atom | proton affinity (kcal/mol) |
| --- | --- | --- |
| CCNC(=[OH+])c1cccc(S(C)(=O)=O)c1 | O | 213.2 |
| CCNC(=O)c1cccc(S(C)(=O)=[OH+])c1 | O | 198.2 |